Reaction thermochemistry, computed (gas phase, 298.15 K, ±3 kJ/mol):

{"reaction": "COC1CC(Cl)C(OC)C1 + Cl (hydrogen chloride) -> COC1CCC(OC)C1 + ClCl (chlorine)", "type": "reverse of the chlorination of a saturated carbon", "delta_h_kj_per_mol": 125, "delta_g_kj_per_mol": 124}
{"reaction": "COC1CCC(Cl)(OC)C1 + Cl (hydrogen chloride) -> COC1CCC(OC)C1 + ClCl (chlorine)", "type": "reverse of the chlorination of a saturated carbon", "delta_h_kj_per_mol": 146, "delta_g_kj_per_mol": 144}
{"reaction": "COC1CC(Cl)C(S(C)(=O)=O)C1 + Cl (hydrogen chloride) -> COC1CCC(S(C)(=O)=O)C1 + ClCl (chlorine)", "type": "reverse of the chlorination of a saturated carbon", "delta_h_kj_per_mol": 122, "delta_g_kj_per_mol": 119}
{"reaction": "COC1(Cl)CCC(S(C)(=O)=O)C1 + Cl (hydrogen chloride) -> COC1CCC(S(C)(=O)=O)C1 + ClCl (chlorine)", "type": "reverse of the chlorination of a saturated carbon", "delta_h_kj_per_mol": 144, "delta_g_kj_per_mol": 140}
{"reaction": "O=[N+]([O-])C1CCC(OCCl)C1 + Cl (hydrogen chloride) -> COC1CCC([N+](=O)[O-])C1 + ClCl (chlorine)", "type": "reverse of the chlorination of a saturated carbon", "delta_h_kj_per_mol": 133, "delta_g_kj_per_mol": 130}
{"reaction": "COC1CCC(N)C1 + 2 O (water) -> COC1CCC([N+](=O)[O-])C1 + 3 [H][H] (hydrogen)", "type": "reverse of the reduction of the nitro group with hydrogen", "delta_h_kj_per_mol": 425, "delta_g_kj_per_mol": 410}
{"reaction": "COC1CCC(Cl)([N+](=O)[O-])C1 + Cl (hydrogen chloride) -> COC1CCC([N+](=O)[O-])C1 + ClCl (chlorine)", "type": "reverse of the chlorination of a saturated carbon", "delta_h_kj_per_mol": 108, "delta_g_kj_per_mol": 102}